## Electron affinities of radicals, computed (isolated molecules, 298.15 K, machine-learned potential, ±2 kJ/mol)

radical,anion,electron affinity (kJ/mol)
CO[C](NC(=O)c1ccccc1)C(=O)OC,COC(=O)[C-](NC(=O)c1ccccc1)OC,169
C=C[CH]C(=O)NCS,C=C[CH-]C(=O)NCS,178
Cc1cccc(C[CH]C=O)c1,Cc1cccc(C[CH-]C=O)c1,190
N#C[CH]C=C(O)CC(=O)O,N#C[CH-]C=C(O)CC(=O)O,194
CC(C)c1ccc(C[O])o1,CC(C)c1ccc(C[O-])o1,204
[CH2]C(=O)Nc1ccc(-c2ccccc2)s1,[CH2-]C(=O)Nc1ccc(-c2ccccc2)s1,211
COC(=O)C(C)c1cc2c([NH])cncc2c(OCN)c1Cl,COC(=O)C(C)c1cc2c([NH-])cncc2c(OCN)c1Cl,224
[O]CC=Cc1ccc(Cl)cc1,[O-]CC=Cc1ccc(Cl)cc1,224
COC(=O)[C](C)c1cc2c(N)cncc2c(OCN)c1Cl,COC(=O)[C-](C)c1cc2c(N)cncc2c(OCN)c1Cl,225
C[CH]C(=O)N(C(C)=O)c1ccncn1,C[CH-]C(=O)N(C(C)=O)c1ccncn1,232
N#CCC=C(O)[CH]C(=O)O,N#CCC=C(O)[CH-]C(=O)O,240
C=CCC(=O)NC[S],C=CCC(=O)NC[S-],246
CC(=O)[N]c1ccc(-c2ccccc2)s1,CC(=O)[N-]c1ccc(-c2ccccc2)s1,250
[CH2]C(=O)N(C(=O)CC)c1ccncn1,[CH2-]C(=O)N(C(=O)CC)c1ccncn1,254
CCC1=CC(Cc2ccccc2)=N[N]1,CCc1cc(Cc2ccccc2)n[n-]1,277
C=CCC(=O)[N]CS,C=CCC(=O)[N-]CS,307
COC(=O)C([N]C(=O)c1ccccc1)OC,COC(=O)C([N-]C(=O)c1ccccc1)OC,324
N#CCC=C(O)CC([O])=O,N#CCC=C(O)CC(=O)[O-],445